Calculated tautomers (gas phase, 298.15 K, ±2 kJ/mol)

tautomer A: tautomer B, ΔH (A to B) (kJ/mol), ΔG (A to B) (kJ/mol)
CSC(CCC(N)=O)CC(N)=O: CSC(CC=C(N)O)CC(=N)O, 158.8, 157.5
CSC(CCC(N)=O)CC(N)=O: CSC(CC=C(N)O)CC(N)=O, 97.0, 100.0
CSC(CCC(N)=O)CC(N)=O: CSC(CCC(=N)O)CC(=N)O, 111.4, 114.0
CSC(CCC(N)=O)CC(N)=O: CSC(C=C(N)O)CCC(N)=O, 92.8, 92.6